## Conformers of C[C@H]1C[C@@H]2CCC[C@H]2CCN1, calculated (gas phase, atoms numbered as in the SMILES, hydrogens last, ±0.004 eV)

conformer	shape	relative energy (eV)
1	differs in other angles	0.000
2	differs in other angles	0.029
3	differs in other angles	0.061
4	differs in other angles	0.243